**Bond lengths and angles (computed, isolated molecules, atoms numbered as in the SMILES, hydrogens last)**

**N[C@H]1CCC[C@H]2[C@H]1[C@H](/C=N/O)CC[C@@]2(F)C(=O)O**

bond: length (Å)
- N1-C2: 1.468
- C2-C3: 1.526
- C3-C4: 1.524
- C4-C5: 1.523
- C5-C6: 1.531
- C6-C7: 1.535
- C7-C8: 1.540
- C8-C9: 1.497
- C9=N10: 1.274
- N10-O11: 1.408
- C8-C12: 1.534
- C12-C13: 1.525
- C13-C14: 1.521
- C14-F15: 1.415
- C14-C16: 1.529
- C16=O17: 1.200
- C16-O18: 1.337
- C7-C2: 1.537
- C14-C6: 1.529

angle: value (degrees)
- N1-C2-C3: 108.5
- N1-C2-C7: 111.5
- C3-C2-C7: 109.6
- C2-C3-C4: 111.4
- C3-C4-C5: 110.3
- C4-C5-C6: 111.9
- C5-C6-C7: 111.2
- C5-C6-C14: 111.0
- C7-C6-C14: 112.1
- C6-C7-C8: 112.9
- C6-C7-C2: 110.8
- C8-C7-C2: 113.6
- C7-C8-C9: 114.5
- C7-C8-C12: 109.6

**N[C@H]1CCC[C@H]2[C@H]1[C@H](/C=N\O)CC[C@]2(F)C(=O)O**

bond: length (Å)
- N1-C2: 1.467
- C2-C3: 1.526
- C3-C4: 1.524
- C4-C5: 1.523
- C5-C6: 1.530
- C6-C7: 1.533
- C7-C8: 1.536
- C8-C9: 1.503
- C9=N10: 1.277
- N10-O11: 1.408
- C8-C12: 1.536
- C12-C13: 1.523
- C13-C14: 1.519
- C14-F15: 1.416
- C14-C16: 1.527
- C16=O17: 1.198
- C16-O18: 1.339
- C7-C2: 1.536
- C14-C6: 1.528

angle: value (degrees)
- N1-C2-C3: 108.4
- N1-C2-C7: 111.5
- C3-C2-C7: 109.8
- C2-C3-C4: 111.6
- C3-C4-C5: 110.3
- C4-C5-C6: 111.6
- C5-C6-C7: 111.3
- C5-C6-C14: 110.8
- C7-C6-C14: 110.6
- C6-C7-C8: 112.6
- C6-C7-C2: 112.0
- C8-C7-C2: 113.9
- C7-C8-C9: 114.4
- C7-C8-C12: 109.3

**N[C@H]1CCC[C@H]2[C@@H]1[C@H](/C=N\O)CC[C@]2(F)C(=O)O**

bond: length (Å)
- N1-C2: 1.462
- C2-C3: 1.529
- C3-C4: 1.524
- C4-C5: 1.526
- C5-C6: 1.532
- C6-C7: 1.538
- C7-C8: 1.542
- C8-C9: 1.500
- C9=N10: 1.277
- N10-O11: 1.409
- C8-C12: 1.528
- C12-C13: 1.523
- C13-C14: 1.522
- C14-F15: 1.392
- C14-C16: 1.522
- C16=O17: 1.204
- C16-O18: 1.339
- C7-C2: 1.534
- C14-C6: 1.534

angle: value (degrees)
- N1-C2-C3: 113.5
- N1-C2-C7: 108.9
- C3-C2-C7: 109.5
- C2-C3-C4: 112.4
- C3-C4-C5: 110.5
- C4-C5-C6: 113.6
- C5-C6-C7: 111.2
- C5-C6-C14: 113.6
- C7-C6-C14: 112.9
- C6-C7-C8: 111.7
- C6-C7-C2: 112.9
- C8-C7-C2: 112.7
- C7-C8-C9: 110.6
- C7-C8-C12: 111.3

**N[C@H]1CCC[C@H]2[C@@H]1[C@@H](/C=N\O)CC[C@@]2(F)C(=O)O**

bond: length (Å)
- N1-C2: 1.468
- C2-C3: 1.527
- C3-C4: 1.525
- C4-C5: 1.526
- C5-C6: 1.529
- C6-C7: 1.537
- C7-C8: 1.548
- C8-C9: 1.502
- C9=N10: 1.277
- N10-O11: 1.407
- C8-C12: 1.535
- C12-C13: 1.524
- C13-C14: 1.514
- C14-F15: 1.400
- C14-C16: 1.523
- C16=O17: 1.203
- C16-O18: 1.341
- C7-C2: 1.536
- C14-C6: 1.529

angle: value (degrees)
- N1-C2-C3: 108.3
- N1-C2-C7: 107.6
- C3-C2-C7: 113.0
- C2-C3-C4: 112.6
- C3-C4-C5: 111.1
- C4-C5-C6: 109.6
- C5-C6-C7: 112.6
- C5-C6-C14: 113.9
- C7-C6-C14: 110.3
- C6-C7-C8: 114.7
- C6-C7-C2: 110.9
- C8-C7-C2: 114.4
- C7-C8-C9: 117.9
- C7-C8-C12: 108.9

**N[C@H]1CCC[C@H]2[C@H]3C[C@H](OC(F)(F)F)CC[C@H]3C[C@@H]21**

bond: length (Å)
- N1-C2: 1.461
- C2-C3: 1.528
- C3-C4: 1.529
- C4-C5: 1.531
- C5-C6: 1.517
- C6-C7: 1.530
- C7-C8: 1.530
- C8-C9: 1.515
- C9-O10: 1.458
- O10-C11: 1.330
- C11-F12: 1.323
- C11-F13: 1.342
- C11-F14: 1.342
- C9-C15: 1.518
- C15-C16: 1.524
- C16-C17: 1.525
- C17-C18: 1.552
- C18-C19: 1.538
- C19-C2: 1.522
- C19-C6: 1.532
- C17-C7: 1.544

angle: value (degrees)
- N1-C2-C3: 108.9
- N1-C2-C19: 115.4
- C3-C2-C19: 108.4
- C2-C3-C4: 113.4
- C3-C4-C5: 112.5
- C4-C5-C6: 108.3
- C5-C6-C7: 121.2
- C5-C6-C19: 110.9
- C7-C6-C19: 103.4
- C6-C7-C8: 112.7
- C6-C7-C17: 100.7
- C8-C7-C17: 113.0
- C7-C8-C9: 112.9
- C8-C9-O10: 107.2

**N[C@H]1CCC[C@H]2[C@H]3C[C@H](OC(F)(F)F)CC[C@@H]3C[C@@H]21**

bond: length (Å)
- N1-C2: 1.461
- C2-C3: 1.530
- C3-C4: 1.532
- C4-C5: 1.533
- C5-C6: 1.518
- C6-C7: 1.547
- C7-C8: 1.518
- C8-C9: 1.528
- C9-O10: 1.460
- O10-C11: 1.330
- C11-F12: 1.322
- C11-F13: 1.342
- C11-F14: 1.342
- C9-C15: 1.523
- C15-C16: 1.533
- C16-C17: 1.516
- C17-C18: 1.529
- C18-C19: 1.530
- C19-C2: 1.520
- C19-C6: 1.536
- C17-C7: 1.534

angle: value (degrees)
- N1-C2-C3: 108.7
- N1-C2-C19: 115.8
- C3-C2-C19: 107.2
- C2-C3-C4: 114.1
- C3-C4-C5: 113.4
- C4-C5-C6: 107.6
- C5-C6-C7: 121.9
- C5-C6-C19: 109.6
- C7-C6-C19: 104.6
- C6-C7-C8: 120.9
- C6-C7-C17: 104.9
- C8-C7-C17: 109.9
- C7-C8-C9: 108.7
- C8-C9-O10: 108.0